**Computed effects of one substituent (isolated molecules, 298.15 K, ±0.6 kcal/mol)**

Bond dissociation enthalpy

{"substituent": "phenyl", "molecule": "O=C(O)C(CF)Nc1ccccc1", "product": "O=C(O)[C](CF)Nc1ccccc1 + [H]", "bond_dissociation_enthalpy_kcal_per_mol": 78.7}
{"substituent": "propynyl", "molecule": "CC#CNC(CF)C(=O)O", "product": "CC#CN[C](CF)C(=O)O + [H]", "bond_dissociation_enthalpy_kcal_per_mol": 79.1}
{"substituent": "H", "molecule": "NC(CF)C(=O)O", "product": "N[C](CF)C(=O)O + [H]", "bond_dissociation_enthalpy_kcal_per_mol": 79.2}
{"substituent": "2-hydroxyethyl", "molecule": "O=C(O)C(CF)NCCO", "product": "O=C(O)[C](CF)NCCO + [H]", "bond_dissociation_enthalpy_kcal_per_mol": 79.7}
{"substituent": "cyanomethyl", "molecule": "N#CCNC(CF)C(=O)O", "product": "N#CCN[C](CF)C(=O)O + [H]", "bond_dissociation_enthalpy_kcal_per_mol": 80.6}
{"substituent": "nitro", "molecule": "O=C(O)C(CF)N[N+](=O)[O-]", "product": "O=C(O)[C](CF)N[N+](=O)[O-] + [H]", "bond_dissociation_enthalpy_kcal_per_mol": 89.8}

{"substituent": "dimethylamino", "molecule": "CN(C)c1ccc2cccc(C(N)=O)c2c1", "product": "CN(C)c1ccc2cc[c]c(C(N)=O)c2c1 + [H]", "bond_dissociation_enthalpy_kcal_per_mol": 110.9}
{"substituent": "acetamido", "molecule": "CC(=O)Nc1ccc2cccc(C(N)=O)c2c1", "product": "CC(=O)Nc1ccc2cc[c]c(C(N)=O)c2c1 + [H]", "bond_dissociation_enthalpy_kcal_per_mol": 110.9}
{"substituent": "methoxy", "molecule": "COc1ccc2cccc(C(N)=O)c2c1", "product": "COc1ccc2cc[c]c(C(N)=O)c2c1 + [H]", "bond_dissociation_enthalpy_kcal_per_mol": 110.9}
{"substituent": "hydroxy", "molecule": "NC(=O)c1cccc2ccc(O)cc12", "product": "NC(=O)c1[c]ccc2ccc(O)cc12 + [H]", "bond_dissociation_enthalpy_kcal_per_mol": 110.9}
{"substituent": "amino", "molecule": "NC(=O)c1cccc2ccc(N)cc12", "product": "NC(=O)c1[c]ccc2ccc(N)cc12 + [H]", "bond_dissociation_enthalpy_kcal_per_mol": 111.0}
{"substituent": "methylthio", "molecule": "CSc1ccc2cccc(C(N)=O)c2c1", "product": "CSc1ccc2cc[c]c(C(N)=O)c2c1 + [H]", "bond_dissociation_enthalpy_kcal_per_mol": 111.0}
{"substituent": "mercapto", "molecule": "NC(=O)c1cccc2ccc(S)cc12", "product": "NC(=O)c1[c]ccc2ccc(S)cc12 + [H]", "bond_dissociation_enthalpy_kcal_per_mol": 111.1}
{"substituent": "cyclopropyl", "molecule": "NC(=O)c1cccc2ccc(C3CC3)cc12", "product": "NC(=O)c1[c]ccc2ccc(C3CC3)cc12 + [H]", "bond_dissociation_enthalpy_kcal_per_mol": 111.2}
{"substituent": "tert-butyl", "molecule": "CC(C)(C)c1ccc2cccc(C(N)=O)c2c1", "product": "CC(C)(C)c1ccc2cc[c]c(C(N)=O)c2c1 + [H]", "bond_dissociation_enthalpy_kcal_per_mol": 111.3}
{"substituent": "isopropyl", "molecule": "CC(C)c1ccc2cccc(C(N)=O)c2c1", "product": "CC(C)c1ccc2cc[c]c(C(N)=O)c2c1 + [H]", "bond_dissociation_enthalpy_kcal_per_mol": 111.3}
{"substituent": "methyl", "molecule": "Cc1ccc2cccc(C(N)=O)c2c1", "product": "Cc1ccc2cc[c]c(C(N)=O)c2c1 + [H]", "bond_dissociation_enthalpy_kcal_per_mol": 111.3}
{"substituent": "aminomethyl", "molecule": "NCc1ccc2cccc(C(N)=O)c2c1", "product": "NCc1ccc2cc[c]c(C(N)=O)c2c1 + [H]", "bond_dissociation_enthalpy_kcal_per_mol": 111.3}
{"substituent": "ethyl", "molecule": "CCc1ccc2cccc(C(N)=O)c2c1", "product": "CCc1ccc2cc[c]c(C(N)=O)c2c1 + [H]", "bond_dissociation_enthalpy_kcal_per_mol": 111.3}
{"substituent": "fluoro", "molecule": "NC(=O)c1cccc2ccc(F)cc12", "product": "NC(=O)c1[c]ccc2ccc(F)cc12 + [H]", "bond_dissociation_enthalpy_kcal_per_mol": 111.3}
{"substituent": "vinyl", "molecule": "C=Cc1ccc2cccc(C(N)=O)c2c1", "product": "C=Cc1ccc2cc[c]c(C(N)=O)c2c1 + [H]", "bond_dissociation_enthalpy_kcal_per_mol": 111.4}
{"substituent": "acetoxy", "molecule": "CC(=O)Oc1ccc2cccc(C(N)=O)c2c1", "product": "CC(=O)Oc1ccc2cc[c]c(C(N)=O)c2c1 + [H]", "bond_dissociation_enthalpy_kcal_per_mol": 111.4}
{"substituent": "acetyl", "molecule": "CC(=O)c1ccc2cccc(C(N)=O)c2c1", "product": "CC(=O)c1ccc2cc[c]c(C(N)=O)c2c1 + [H]", "bond_dissociation_enthalpy_kcal_per_mol": 111.4}
{"substituent": "hydroxymethyl", "molecule": "NC(=O)c1cccc2ccc(CO)cc12", "product": "NC(=O)c1[c]ccc2ccc(CO)cc12 + [H]", "bond_dissociation_enthalpy_kcal_per_mol": 111.4}
{"substituent": "chloro", "molecule": "NC(=O)c1cccc2ccc(Cl)cc12", "product": "NC(=O)c1[c]ccc2ccc(Cl)cc12 + [H]", "bond_dissociation_enthalpy_kcal_per_mol": 111.4}
{"substituent": "H", "molecule": "NC(=O)c1cccc2ccccc12", "product": "NC(=O)c1[c]ccc2ccccc12 + [H]", "bond_dissociation_enthalpy_kcal_per_mol": 111.4}
{"substituent": "carbamoyl", "molecule": "NC(=O)c1ccc2cccc(C(N)=O)c2c1", "product": "NC(=O)c1ccc2cc[c]c(C(N)=O)c2c1 + [H]", "bond_dissociation_enthalpy_kcal_per_mol": 111.5}
{"substituent": "bromo", "molecule": "NC(=O)c1cccc2ccc(Br)cc12", "product": "NC(=O)c1[c]ccc2ccc(Br)cc12 + [H]", "bond_dissociation_enthalpy_kcal_per_mol": 111.5}
{"substituent": "ethynyl", "molecule": "C#Cc1ccc2cccc(C(N)=O)c2c1", "product": "C#Cc1ccc2cc[c]c(C(N)=O)c2c1 + [H]", "bond_dissociation_enthalpy_kcal_per_mol": 111.5}
{"substituent": "formyl", "molecule": "NC(=O)c1cccc2ccc(C=O)cc12", "product": "NC(=O)c1[c]ccc2ccc(C=O)cc12 + [H]", "bond_dissociation_enthalpy_kcal_per_mol": 111.5}
{"substituent": "methoxycarbonyl", "molecule": "COC(=O)c1ccc2cccc(C(N)=O)c2c1", "product": "COC(=O)c1ccc2cc[c]c(C(N)=O)c2c1 + [H]", "bond_dissociation_enthalpy_kcal_per_mol": 111.6}
{"substituent": "trifluoromethyl", "molecule": "NC(=O)c1cccc2ccc(C(F)(F)F)cc12", "product": "NC(=O)c1[c]ccc2ccc(C(F)(F)F)cc12 + [H]", "bond_dissociation_enthalpy_kcal_per_mol": 111.7}
{"substituent": "carboxy", "molecule": "NC(=O)c1cccc2ccc(C(=O)O)cc12", "product": "NC(=O)c1[c]ccc2ccc(C(=O)O)cc12 + [H]", "bond_dissociation_enthalpy_kcal_per_mol": 111.7}
{"substituent": "cyano", "molecule": "N#Cc1ccc2cccc(C(N)=O)c2c1", "product": "N#Cc1ccc2cc[c]c(C(N)=O)c2c1 + [H]", "bond_dissociation_enthalpy_kcal_per_mol": 111.7}
{"substituent": "nitro", "molecule": "NC(=O)c1cccc2ccc([N+](=O)[O-])cc12", "product": "NC(=O)c1[c]ccc2ccc([N+](=O)[O-])cc12 + [H]", "bond_dissociation_enthalpy_kcal_per_mol": 111.9}
{"substituent": "methylsulfonyl", "molecule": "CS(=O)(=O)c1ccc2cccc(C(N)=O)c2c1", "product": "CS(=O)(=O)c1ccc2cc[c]c(C(N)=O)c2c1 + [H]", "bond_dissociation_enthalpy_kcal_per_mol": 112.0}

Hydration of the carbonyl group with O

{"substituent": "cyanomethyl", "molecule": "CSCC(=O)CC#N", "product": "CSCC(O)(O)CC#N", "reaction_enthalpy_kcal_per_mol": -8.8}
{"substituent": "H", "molecule": "CSCC=O", "product": "CSCC(O)O", "reaction_enthalpy_kcal_per_mol": -8.7}
{"substituent": "propargyl", "molecule": "C#CCC(=O)CSC", "product": "C#CCC(O)(O)CSC", "reaction_enthalpy_kcal_per_mol": -8.6}
{"substituent": "vinyl", "molecule": "C=CC(=O)CSC", "product": "C=CC(O)(O)CSC", "reaction_enthalpy_kcal_per_mol": -5.6}
{"substituent": "cyclopropyl", "molecule": "CSCC(=O)C1CC1", "product": "CSCC(O)(O)C1CC1", "reaction_enthalpy_kcal_per_mol": -5.2}
{"substituent": "dimethylphosphino", "molecule": "CSCC(=O)P(C)C", "product": "CSCC(O)(O)P(C)C", "reaction_enthalpy_kcal_per_mol": -5.0}
{"substituent": "2-thienyl", "molecule": "CSCC(=O)c1cccs1", "product": "CSCC(O)(O)c1cccs1", "reaction_enthalpy_kcal_per_mol": -4.2}